Geometry (calculated, isolated molecules, Å, at the energy minimum)

30
C11H17NO
C -1.054 -0.623 0.253
H -2.588 0.473 -0.802
H 0.030 -2.008 1.504
H -0.250 2.516 2.445
H 2.163 -0.912 -2.509
C -1.261 -1.752 -0.766
H 2.504 -1.882 -0.402
C -0.821 -1.334 1.598
C 1.128 0.161 -1.003
H -3.199 -0.555 0.492
H -2.456 1.004 0.860
C -2.399 0.134 0.217
C 2.091 1.144 -1.242
C 0.214 1.534 0.751
H -1.053 1.079 2.298
H -1.446 -1.360 -1.765
C 1.376 -1.113 -1.780
H -0.607 -0.667 2.432
C 0.112 0.352 -0.029
H -0.438 -2.458 -0.786
O 1.770 -2.194 -0.936
H 2.841 0.963 -1.999
C 1.185 2.505 0.477
N -0.658 1.857 1.803
H 2.853 3.089 -0.729
H -1.699 -1.927 1.861
C 2.111 2.330 -0.526
H 0.514 -1.465 -2.332
H -2.157 -2.297 -0.465
H 1.195 3.405 1.079

Structure: CC(C)(C)c1c(N)cccc1CO

34
C11H19NOS2
H -0.946 3.397 1.126
C 1.862 2.086 -0.343
C -2.632 1.892 2.784
H 2.888 1.741 -0.442
S 0.841 1.392 -1.659
C 0.976 -0.389 -1.306
C 1.099 -2.654 -2.411
H -3.030 1.269 3.580
H 1.484 1.829 0.642
H 1.087 -3.167 -3.373
H 0.263 3.220 2.430
H -1.108 -0.684 -0.934
H -0.649 1.062 3.065
O 0.716 -0.394 1.752
C -0.167 -0.898 -0.417
C -0.151 -0.184 0.920
C -1.226 1.547 2.282
H 0.085 -0.917 -3.185
C -0.031 -3.157 -1.521
H 2.058 -2.884 -1.939
H -0.986 -3.013 -2.035
H -1.705 0.966 0.314
H 0.075 -4.227 -1.343
H 1.835 -0.786 -3.231
H 0.868 -2.600 0.363
C -0.049 -2.408 -0.196
S -2.052 3.552 3.303
C 1.001 -1.148 -2.630
H -3.356 1.974 1.974
H 1.921 -0.539 -0.777
C -0.757 3.005 2.125
H -0.878 -2.747 0.428
N -1.170 0.698 1.123
H 1.837 3.167 -0.470

Structure: CS[C@@H]1CCCC[C@H]1C(=O)NC1CSC1